Calculated vibrations of NN[C@@H]1C[C@@H](S)C[C@@H](C(=O)Nc2ccc3c(/C=N/O)[nH]nc3c2)C1, C15H20N6O2S (gas phase, harmonic)

Harmonic vibrations (cm^-1): 9, 20, 32, 39, 67, 71, 89, 96, 121, 134, 150, 160, 172, 197, 199, 223, 249, 269, 273, 304, 322, 336, 349, 353, 370, 398, 406, 425, 436, 440, 464, 506, 534, 542, 582, 628, 634, 650, 654, 693, 713, 749, 769, 772, 804, 805, 834, 844, 853, 872, 882, 891, 898, 904, 948, 950, 954, 962, 969, 983, 998, 1028, 1030, 1078, 1101, 1113, 1122, 1141, 1157, 1168, 1176, 1183, 1193, 1228, 1238, 1258, 1263, 1280, 1285, 1294, 1308, 1318, 1334, 1338, 1356, 1373, 1382, 1387, 1393, 1406, 1415, 1432, 1462, 1480, 1483, 1485, 1497, 1512, 1530, 1553, 1586, 1600, 1666, 1671, 1693, 1755, 2703, 2956, 3028, 3036, 3046, 3049, 3066, 3081, 3101, 3107, 3144, 3165, 3196, 3261, 3440, 3461, 3578, 3626, 3652, 3842
Zero-point energy: 935 kJ/mol
Entropy at 298.15 K (vibrations below 60 cm^-1 counted as 60): 665.5 J/(mol K)
Rotational constants (GHz): 0.628, 0.067, 0.062